**Geometry (computed, isolated molecules, Å, at the energy minimum)**

30
C12H15NO2
H 0.9696 3.2968 -0.2787
O -0.4499 -0.0743 1.8587
C 0.2820 -0.9292 -1.8115
H -2.3309 1.0225 -2.6966
H 0.9406 1.5439 3.3019
C -0.7003 1.6290 -1.4467
H 0.6800 -1.9238 -1.9671
O 3.1293 0.2136 1.2994
C -1.4025 0.7222 -2.2281
N 1.8781 2.1210 1.0595
H 2.2279 0.3950 3.7325
C 0.4850 1.2552 -0.8110
H -1.0829 2.6327 -1.3103
H -1.9974 -0.7284 0.7405
H -1.4077 -2.5675 -3.0569
H -0.7523 -1.9559 1.0503
H 1.0676 -1.3665 2.3971
C 1.4883 0.6617 2.9784
H 0.0625 -0.7712 3.7354
C 1.1521 2.2670 0.0255
C 0.9799 -0.0363 -1.0102
C -1.6548 -1.5380 -3.3086
C -1.3128 -1.1234 1.4863
H -1.3909 -1.3797 -4.3551
H -1.8809 -1.4908 2.3466
H 1.9134 -0.3312 -0.5552
C 2.2300 0.9305 1.6837
C -0.9195 -0.5713 -2.4249
C 0.5285 -0.4938 2.7833
H -2.7321 -1.4100 -3.2184

Structure: COCCC(=O)/N=C\c1ccc(C)cc1

27
C11H13NO2
H -1.8714 2.8781 -2.5304
H 2.4800 -2.4682 1.6720
C 2.1657 -0.4128 1.2598
C -1.4546 2.4307 -1.6391
C -0.0921 2.1476 -1.5733
H 2.9020 -1.9599 0.0315
H -1.0430 -2.7242 -1.5240
N 1.1300 -0.0793 2.1301
C -0.3679 1.2675 0.6532
C 0.0988 0.6265 1.8951
C -2.2751 2.1490 -0.5531
H -0.5778 0.7597 2.7392
H 0.5485 2.3830 -2.4112
H 1.5116 1.3582 -0.3943
H -1.5895 -1.5428 -0.3096
H 0.8550 -3.3821 0.0258
C -1.7278 1.5825 0.5912
H -3.3310 2.3746 -0.5936
H -2.3600 1.3688 1.4440
O 3.0804 0.3412 1.0130
C -0.8964 -1.7100 -1.1402
C 0.4542 1.5655 -0.4385
C 2.1602 -1.8636 0.8212
O 0.4361 -1.5045 -0.7338
H 0.0651 -2.2602 1.1480
C 0.8060 -2.3349 0.3439
H -1.1070 -0.9904 -1.9268

Structure: COCCC(=O)/N=C\c1ccccc1

26
C11H11NO3
C 2.4467 3.3168 -1.9346
H -2.9785 -3.9412 1.6530
H -0.6820 1.4366 -1.5943
O 1.0018 2.2468 -3.5101
N 1.3607 1.1841 -1.4957
C 1.5178 2.2295 -2.4179
C 0.1595 0.8692 -1.1909
H 1.8706 -0.8308 0.0340
C -1.8471 -1.5483 0.8515
C 0.5017 -2.0812 1.1050
C -1.4931 -0.4982 0.0079
H 1.2564 -2.7137 1.5495
H -2.8910 -2.8522 3.0611
C -0.8441 -2.3417 1.4006
H -2.2695 0.1223 -0.4207
H 2.7301 3.9582 -2.7701
C 0.8368 -1.0403 0.2684
H -2.3754 -4.5460 3.2112
C 1.7908 4.1742 -0.8808
H 2.4377 4.9495 -0.4367
C -0.1625 -0.2328 -0.2946
C -2.4114 -3.6877 2.5496
O 0.6414 4.0591 -0.5357
H -2.8877 -1.7314 1.0679
H 3.3549 2.8858 -1.5098
O -1.0643 -3.3862 2.2321

Structure: COc1ccc(/C=N/C(=O)CC=O)cc1

30
C12H13NO4
H 0.8913 2.2864 0.6654
H 0.8546 -4.6652 2.5018
H -1.4779 5.8028 -1.1673
H -0.6602 -4.1524 0.5249
C -0.5510 0.9374 -0.1602
C 0.0076 -2.3379 1.3705
O 2.9512 -2.8850 1.0180
C 0.0537 2.1804 -0.0121
C -0.3998 3.2935 -0.7155
C 1.2350 -4.5092 1.4939
C 2.5923 -3.8726 1.6056
O 3.3977 -4.5531 2.4430
H -2.1000 -0.1586 -1.1584
C -2.0939 1.9016 -1.7435
N -0.5557 -1.3676 0.5225
C -1.4043 5.4340 -2.1911
H 0.0870 4.2459 -0.5779
H -0.3570 5.4052 -2.4946
C -1.4786 3.1514 -1.5833
H 0.7942 -0.0044 1.2733
H 4.2401 -4.0820 2.4510
H -2.9270 1.8237 -2.4269
O 0.1853 -2.1634 2.5549
C -0.0515 -0.1954 0.6077
H -1.9564 6.0908 -2.8541
H 1.3655 -5.4927 1.0415
C 0.2953 -3.6478 0.6783
H 0.7035 -3.4339 -0.3084
O -2.0061 4.1583 -2.3180
C -1.6352 0.8098 -1.0409

Structure: COc1ccc(/C=N/C(=O)CCC(=O)O)cc1

30
C12H13NO4
H -1.2257 -3.7285 -1.5580
H 0.1084 -3.1749 -2.5831
C -0.4927 -2.9366 -1.7103
C -1.2149 -1.6116 -1.9436
C -0.6813 2.7106 -0.1278
C 1.3168 2.1147 1.0701
O -0.1134 -2.9851 0.6845
C 0.5338 3.0724 0.4167
N -2.8734 -0.0712 -1.0526
H -1.2800 3.4540 -0.6385
H 2.8169 1.2109 3.1088
H -1.0815 -2.9746 0.5760
O 2.4955 2.5533 1.5578
O 1.6422 -2.7197 -0.6398
H 1.4300 0.0474 1.7026
C -2.4016 1.0681 -0.7262
H -0.5082 -0.7811 -2.0043
H 4.2105 2.1408 2.5156
C 3.3160 1.6034 2.2224
C 0.4560 -2.8753 -0.5283
H -0.7122 -0.5579 0.7814
H 3.5814 0.7818 1.5570
O -2.5793 -2.0779 -0.0162
H -3.0023 1.9285 -1.0148
H -1.7421 -1.6381 -2.8985
C -2.2446 -1.2857 -0.8810
C 0.8560 0.8032 1.1904
C -1.1454 1.3895 -0.0477
C -0.3684 0.4546 0.6381
H 0.9036 4.0850 0.3495

Structure: COc1ccc(/C=N\C(=O)CCC(=O)O)cc1

27
C11H12FNO2
H -0.6874 -0.8716 -5.4872
H -1.1293 1.2131 5.7010
H 0.6272 -1.8554 -6.1673
C 0.5340 -1.9109 -1.8342
H -0.0932 2.5155 5.1004
C 0.2734 0.5958 4.1816
H -0.8227 1.6613 0.7061
H 0.8937 -2.9265 -1.9144
H 0.9918 -0.2753 -5.4402
H 0.4718 -1.8708 0.3060
C -0.1289 1.4578 5.3527
C -0.6398 0.7969 3.0039
C -0.3890 0.7013 -1.7128
O -1.6295 1.4949 3.0473
C -0.1546 0.1225 -2.9570
F 0.7586 1.2366 6.3983
C -0.4440 0.6361 0.7415
N -0.2605 0.0519 1.8662
H -0.3345 0.6935 -3.8539
H 1.2978 0.8111 3.8730
C -0.1704 -0.0052 -0.5349
C 0.3082 -1.1893 -3.0155
C 0.3586 -1.1613 -5.3788
H -0.7525 1.7197 -1.6620
O 0.5712 -1.8555 -4.1621
H 0.2513 -0.4606 4.4531
C 0.2988 -1.3255 -0.6108

Structure: COc1ccc(/C=N/C(=O)CCF)cc1